Deprotonation enthalpies of O=CC=CP(=O)(O)O (calculated, isolated molecules, 298.15 K, ±0.5 kcal/mol):

ion formed	atom	deprotonation enthalpy (kcal/mol)
O=CC=CP(=O)([O-])O	O	320.1